Proton affinities, computed (isolated molecules, 298.15 K, from a machine-learned potential, ±0.5 kcal/mol):

O=C1OC(O)CC1O

| ion formed | atom | proton affinity (kcal/mol) |
| --- | --- | --- |
| OC1CC(O)C(=[OH+])O1 | O | 198.0 |
| O=C1OC([OH2+])CC1O | O | 184.7 |
| O=C1OC(O)CC1[OH2+] | O | 181.5 |

C1CCC2SC2CC1

| ion formed | atom | proton affinity (kcal/mol) |
| --- | --- | --- |
| C1CCC2[SH+]C2CC1 | S | 204.4 |

N#CCC=NCC(=O)O

| ion formed | atom | proton affinity (kcal/mol) |
| --- | --- | --- |
| N#CCC=[NH+]CC(=O)O | N | 212.4 |
| N#CCC=NCC(O)=[OH+] | O | 200.1 |
| [NH+]#CCC=NCC(=O)O | N | 192.3 |

COCc1cnco1

| ion formed | atom | proton affinity (kcal/mol) |
| --- | --- | --- |
| COCc1c[nH+]co1 | N | 214.9 |
| C[OH+]Cc1cnco1 | O | 190.2 |